Enthalpies of homolysis of C=CC=C(CCl)C(=O)CC(=O)O (calculated, isolated molecules, 298.15 K, from a machine-learned potential, ±2 kJ/mol)

{"bond": "C-C", "radicals_formed": "[CH]=C + [CH]=C(CCl)C(=O)CC(=O)O", "enthalpy_of_homolysis_kj_per_mol": 486.6}
{"bond": "C-H", "radicals_formed": "[CH]=CC=C(CCl)C(=O)CC(=O)O + [H]", "enthalpy_of_homolysis_kj_per_mol": 470.0}
{"bond": "O-H", "radicals_formed": "C=CC=C(CCl)C(=O)CC([O])=O + [H]", "enthalpy_of_homolysis_kj_per_mol": 461.7}
{"bond": "C-O", "radicals_formed": "C=CC=C(CCl)C(=O)C[C]=O + [OH]", "enthalpy_of_homolysis_kj_per_mol": 456.9}
{"bond": "C-H", "radicals_formed": "C=C[C]=C(CCl)C(=O)CC(=O)O + [H]", "enthalpy_of_homolysis_kj_per_mol": 420.8}
{"bond": "C-C", "radicals_formed": "C=CC=[C]C(=O)CC(=O)O + [CH2]Cl", "enthalpy_of_homolysis_kj_per_mol": 417.2}
{"bond": "C-H", "radicals_formed": "C=[C]C=C(CCl)C(=O)CC(=O)O + [H]", "enthalpy_of_homolysis_kj_per_mol": 399.5}
{"bond": "C-C", "radicals_formed": "C=CC=[C]CCl + O=[C]CC(=O)O", "enthalpy_of_homolysis_kj_per_mol": 399.0}
{"bond": "C-H", "radicals_formed": "C=CC=C(CCl)C(=O)[CH]C(=O)O + [H]", "enthalpy_of_homolysis_kj_per_mol": 391.7}
{"bond": "C-C", "radicals_formed": "[CH2]C(=O)C(=CC=C)CCl + O=[C]O", "enthalpy_of_homolysis_kj_per_mol": 357.9}
{"bond": "C-H", "radicals_formed": "C=CC=C([CH]Cl)C(=O)CC(=O)O + [H]", "enthalpy_of_homolysis_kj_per_mol": 357.4}
{"bond": "C-C", "radicals_formed": "C=CC=C([C]=O)CCl + [CH2]C(=O)O", "enthalpy_of_homolysis_kj_per_mol": 326.0}
{"bond": "C-Cl", "radicals_formed": "[CH2]C(=CC=C)C(=O)CC(=O)O + [Cl]", "enthalpy_of_homolysis_kj_per_mol": 279.5}